## Computed conformers (gas phase, atoms numbered as in the SMILES, hydrogens last, from a machine-learned potential, ±0.004 eV)

### C=C(C#N)/C=C\C1CC1

{"conformer": "1", "shape": "C1-C2-C5-C6 -180°; C5-C6-C7-C8 -147°", "energy_above_the_lowest_ev": 0.000}
{"conformer": "2", "shape": "C1-C2-C5-C6 -42°; C5-C6-C7-C8 -155°", "energy_above_the_lowest_ev": 0.072}
{"conformer": "3", "shape": "C1-C2-C5-C6 -33°; C5-C6-C7-C8 -120°", "energy_above_the_lowest_ev": 0.152}

### C[S@](=O)[C@@H](O)C(=O)Cc1ccc(C#N)cc1

{"conformer": "1", "shape": "C1-S2-C4-O5 -70°; S2-C4-O5-H21 114°; S2-C4-C6-O7 -111°; C4-C6-C8-C9 59°; C6-C8-C9-C10 76°; hydrogen bond O5-H···O7 1.98 Å", "energy_above_the_lowest_ev": 0.000}
{"conformer": "2", "shape": "C1-S2-C4-O5 -71°; S2-C4-O5-H21 114°; S2-C4-C6-O7 -110°; C4-C6-C8-C9 -134°; C6-C8-C9-C10 104°; hydrogen bond O5-H···O7 1.99 Å", "energy_above_the_lowest_ev": 0.024}
{"conformer": "3", "shape": "C1-S2-C4-O5 -72°; S2-C4-O5-H21 114°; S2-C4-C6-O7 -110°; C4-C6-C8-C9 -131°; C6-C8-C9-C10 -72°; hydrogen bond O5-H···O7 1.99 Å", "energy_above_the_lowest_ev": 0.025}

### C#CC/C=C/C(=C)Cc1ccccc1

{"conformer": "1", "shape": "C2-C3-C4-C5 2°; C4-C5-C6-C7 -180°; C5-C6-C8-C9 -68°; C6-C8-C9-C10 -43°", "energy_above_the_lowest_ev": 0.000}
{"conformer": "2", "shape": "C2-C3-C4-C5 0°; C4-C5-C6-C7 -180°; C5-C6-C8-C9 180°; C6-C8-C9-C10 89°", "energy_above_the_lowest_ev": 0.007}
{"conformer": "3", "shape": "C2-C3-C4-C5 -122°; C4-C5-C6-C7 -180°; C5-C6-C8-C9 -179°; C6-C8-C9-C10 -89°", "energy_above_the_lowest_ev": 0.027}
{"conformer": "4", "shape": "C2-C3-C4-C5 124°; C4-C5-C6-C7 -179°; C5-C6-C8-C9 68°; C6-C8-C9-C10 -137°", "energy_above_the_lowest_ev": 0.031}

### CC(C)c1cc(CN)cc(-c2ccccc2)c1

{"conformer": "1", "shape": "C1-C2-C4-C5 119°; C5-C6-C7-N8 -87°; C6-C7-N8-H28 -58°; C9-C10-C11-C12 -141°", "energy_above_the_lowest_ev": 0.000}
{"conformer": "2", "shape": "C1-C2-C4-C5 -61°; C5-C6-C7-N8 -88°; C6-C7-N8-H28 -58°; C9-C10-C11-C12 -141°", "energy_above_the_lowest_ev": 0.001}
{"conformer": "3", "shape": "C1-C2-C4-C5 -63°; C5-C6-C7-N8 -41°; C6-C7-N8-H28 177°; C9-C10-C11-C12 -141°", "energy_above_the_lowest_ev": 0.002}
{"conformer": "4", "shape": "C1-C2-C4-C5 119°; C5-C6-C7-N8 -46°; C6-C7-N8-H28 178°; C9-C10-C11-C12 -141°", "energy_above_the_lowest_ev": 0.004}
{"conformer": "5", "shape": "C1-C2-C4-C5 -59°; C5-C6-C7-N8 148°; C6-C7-N8-H28 -51°; C9-C10-C11-C12 -141°", "energy_above_the_lowest_ev": 0.029}